Computed bonds broken and formed (isolated molecules, 298.15 K, bond dissociation enthalpies in kcal/mol, ±0.5 kcal/mol):

O=[N+]([O-])OCCBr + CCl (chloromethane) → CBr (bromomethane) + O=[N+]([O-])OCCCl; broken Br-C in O=[N+]([O-])OCCBr 70.0, C-Cl in CCl (chloromethane) 83.6; formed Br-C in CBr (bromomethane) 70.2, C-Cl in O=[N+]([O-])OCCCl 83.5; ΔH 153.6 - 153.7 = -0.1 kcal/mol

O=[N+]([O-])c1ccc(CCCCl)cc1 + Cl (hydrogen chloride) → O=[N+]([O-])c1ccc(C(Cl)CCCl)cc1 + [H][H] (hydrogen); broken C-H in O=[N+]([O-])c1ccc(CCCCl)cc1 88.6, Cl-H in Cl (hydrogen chloride) 103.0; formed C-Cl in O=[N+]([O-])c1ccc(C(Cl)CCCl)cc1 72.0, H-H in [H][H] (hydrogen) 104.1; ΔH 191.6 - 176.1 = 15.5 kcal/mol